## Computed bond dissociation enthalpy by substituent (isolated molecules, 298.15 K, from a machine-learned potential, ±0.5 kcal/mol)

substituent: molecule; product; bond dissociation enthalpy (kcal/mol)
- carbamoyl: NC(=O)COC(=S)CC(N)=O; NC(=O)C[O] + NC(=O)C[C]=S; 96.1
- 4-methoxyphenyl: COc1ccc(CC(=S)OCC(N)=O)cc1; COc1ccc(C[C]=S)cc1 + NC(=O)C[O]; 96.0
- methoxy: COCC(=S)OCC(N)=O; COC[C]=S + NC(=O)C[O]; 92.3
- H: CC(=S)OCC(N)=O; C[C]=S + NC(=O)C[O]; 93.1
- 4-pyridyl: NC(=O)COC(=S)Cc1ccncc1; NC(=O)C[O] + S=[C]Cc1ccncc1; 95.4
- bromo: NC(=O)COC(=S)CBr; NC(=O)C[O] + S=[C]CBr; 94.5
- 4-aminophenyl: NC(=O)COC(=S)Cc1ccc(N)cc1; NC(=O)C[O] + Nc1ccc(C[C]=S)cc1; 96.2